**Isomers of C16H31N3, calculated (isolated molecules, 298.15 K, ±0.013 eV)**

isomer,ΔH relative to the lowest isomer listed (eV)
C1CC[C@H](C[C@]23CCCC[C@H]2CCCN3)NCNC1,0.000
C1CC[C@H](C[C@@]23CCCC[C@@H]2CCCN3)NCNC1,0.087
C1CC[C@H](C[C@@]23CCCC[C@H]2CCCN3)NCNC1,0.179
C1CC[C@H](C[C@]23CCCC[C@@H]2CCCN3)NCNC1,0.208